Computed proton affinities of C[Si](C)(C)C1CC(NC(=O)c2ccno2)CC1CC(=O)C1CCC1 (isolated molecules, 298.15 K, from a machine-learned potential, ±3 kJ/mol)

ion formed,atom,proton affinity (kJ/mol)
C[Si](C)(C)C1CC(NC(=[OH+])c2ccno2)CC1CC(=O)C1CCC1,O,928
C[Si](C)(C)C1CC(NC(=O)c2cc[nH+]o2)CC1CC(=O)C1CCC1,N,877
C[Si](C)(C)C1CC(NC(=O)c2ccno2)CC1CC(=[OH+])C1CCC1,O,862